Computed conformers (isolated molecules, atoms numbered as in the SMILES, hydrogens last, machine-learned potential, ±0.4 kJ/mol)

CC(=O)[C@H](Cl)CCC(=O)O:

conformer	shape	relative energy (kJ/mol)
1	C1-C2-C4-Cl5 -68°; C2-C4-C6-C7 -178°; C4-C6-C7-C8 67°; C6-C7-C8-O9 -2°; C7-C8-O10-H19 -180°	0.0
2	C1-C2-C4-Cl5 -72°; C2-C4-C6-C7 -65°; C4-C6-C7-C8 -66°; C6-C7-C8-O9 2°; C7-C8-O10-H19 180°	1.9
3	C1-C2-C4-Cl5 -81°; C2-C4-C6-C7 -82°; C4-C6-C7-C8 54°; C6-C7-C8-O9 -81°; C7-C8-O10-H19 -175°	4.5
4	C1-C2-C4-Cl5 -43°; C2-C4-C6-C7 64°; C4-C6-C7-C8 178°; C6-C7-C8-O9 -2°; C7-C8-O10-H19 -180°	4.6
5	C1-C2-C4-Cl5 -62°; C2-C4-C6-C7 -177°; C4-C6-C7-C8 175°; C6-C7-C8-O9 -2°; C7-C8-O10-H19 180°	7.6

CC(=O)[C@H](Cl)CCCN:

conformer	shape	relative energy (kJ/mol)
1	C1-C2-C4-Cl5 -74°; C2-C4-C6-C7 -61°; C4-C6-C7-C8 -49°; C6-C7-C8-N9 76°; C7-C8-N9-H20 179°	0.0
2	C1-C2-C4-Cl5 -63°; C2-C4-C6-C7 -178°; C4-C6-C7-C8 68°; C6-C7-C8-N9 -69°; C7-C8-N9-H20 -60°	4.5
3	C1-C2-C4-Cl5 46°; C2-C4-C6-C7 -60°; C4-C6-C7-C8 -173°; C6-C7-C8-N9 65°; C7-C8-N9-H20 -172°	6.1
4	C1-C2-C4-Cl5 -75°; C2-C4-C6-C7 -62°; C4-C6-C7-C8 -47°; C6-C7-C8-N9 -51°; C7-C8-N9-H20 -60°	6.6
5	C1-C2-C4-Cl5 -75°; C2-C4-C6-C7 -70°; C4-C6-C7-C8 -179°; C6-C7-C8-N9 179°; C7-C8-N9-H20 -177°	6.7